Calculated positions (pm), displacements from the relaxed shape (pm), forces (nN, ±0.014) and work on the way back, half of force times distance (zJ), distorted molecules. Atoms in the order of the SMILES, hydrogens last

CS(=O)(=O)c1cccc(/C=C/c2ccncc2)c1

Positions:
C1 239.7 -215.5 356.4
S2 217.6 -280.3 201.8
O3 233.3 -423.3 208.8
O4 319.5 -214.9 108.9
C5 55.1 -240.5 138.8
C6 -55.9 -333.4 179.4
C7 -168.3 -270.5 132.5
C8 -197.8 -149.2 52.8
C9 -84.9 -85.0 26.8
C10 -113.3 41.6 -60.1
C11 -12.2 126.5 -106.1
C12 -49.5 235.7 -197.1
C13 -162.7 303.8 -212.2
C14 -173.3 395.2 -279.2
N15 -73.5 467.0 -352.8
C16 45.9 403.0 -340.2
C17 63.7 289.8 -266.7
C18 45.6 -112.7 56.5
H19 142.4 -250.8 414.3
H20 329.7 -238.7 380.4
H21 224.4 -93.0 354.6
H22 -21.0 -407.1 228.8
H23 -253.7 -327.6 166.1
H24 -299.4 -122.1 34.9
H25 -205.4 64.5 -77.5
H26 78.4 86.6 -108.7
H27 -243.9 275.2 -141.0
H28 -278.7 466.1 -269.6
H29 117.9 436.8 -425.8
H30 172.4 244.0 -259.4
H31 129.3 -60.7 29.2

Displacements:
C1 7.0 -5.5 3.2
S2 -3.8 0.6 10.2
O3 7.9 0.0 2.6
O4 3.8 -1.9 1.3
C5 -3.9 -5.0 -0.2
C6 -7.1 -16.4 6.4
C7 7.8 7.6 -1.1
C8 -4.0 11.5 -8.4
C9 0.6 -5.2 1.5
C10 -3.5 0.4 -6.6
C11 3.2 10.8 6.9
C12 -9.4 -0.3 -4.5
C13 0.2 1.1 -15.6
C14 3.0 -19.9 -2.8
N15 4.5 0.8 -1.3
C16 6.6 0.1 6.5
C17 0.8 0.3 3.1
C18 3.1 6.0 -9.9
H19 -12.7 1.9 -1.8
H20 -1.7 -1.9 -10.2
H21 1.8 9.1 9.2
H22 10.9 1.7 1.4
H23 7.7 11.9 7.6
H24 -6.0 9.4 4.3
H25 8.7 -4.1 -12.6
H26 -10.1 1.1 -2.5
H27 3.2 6.1 -3.2
H28 -7.9 -1.7 10.8
H29 -0.6 -8.0 -18.5
H30 11.9 1.0 11.2
H31 -0.6 -0.7 -12.9

Forces:
C1 -14.488 8.216 0.463
S2 5.834 0.795 -9.685
O3 -1.335 0.060 1.152
O4 -4.511 -1.549 4.101
C5 0.628 2.302 -0.601
C6 3.451 16.932 -9.546
C7 -6.678 -2.164 0.580
C8 2.046 -8.484 6.226
C9 -0.321 9.798 -7.259
C10 12.907 -1.311 2.807
C11 -11.710 -1.351 -0.588
C12 11.933 -2.046 0.306
C13 -3.328 -25.772 21.516
C14 -6.949 35.332 -20.067
N15 -0.611 -4.319 2.193
C16 -0.941 3.579 -6.649
C17 2.329 -3.649 2.185
C18 -2.846 -10.427 6.537
H19 4.143 0.513 -0.742
H20 8.878 -2.825 3.704
H21 0.981 -5.056 -0.347
H22 1.506 -8.935 5.611
H23 -1.342 0.261 -0.549
H24 -0.243 0.350 -0.458
H25 -8.969 1.983 -1.377
H26 6.656 -1.330 0.229
H27 0.556 0.098 -1.448
H28 4.704 -3.433 -1.134
H29 -1.117 -0.623 3.706
H30 -4.077 1.267 -0.139
H31 2.911 1.788 -0.724

Work:
C1 73
S2 60
O3 4
O4 4
C5 7
C6 182
C7 35
C8 79
C9 31
C10 32
C11 28
C12 56
C13 182
C14 334
N15 5
C16 25
C17 -4
C18 68
H19 25
H20 24
H21 24
H22 -5
H23 6
H24 -1
H25 34
H26 35
H27 -4
H28 22
H29 31
H30 24
H31 -3

Sum of the work: 1413 zJ. Energy above the relaxed shape: 1353 zJ

Fc1ccc(C[C@H](Cl)c2ccccc2)cc1

Positions:
F1 68.0 460.1 -24.7
C2 52.6 335.0 -67.5
C3 -61.4 263.1 -20.1
C4 -76.5 133.8 -63.4
C5 16.4 72.4 -150.8
C6 -2.7 -75.2 -190.9
C7 69.3 -170.5 -93.6
Cl8 59.8 -332.9 -159.7
C9 9.2 -162.8 43.1
C10 79.2 -101.2 149.3
C11 24.6 -87.6 278.2
C12 -102.5 -138.3 299.7
C13 -171.9 -194.9 195.8
C14 -120.0 -209.3 72.6
C15 127.6 145.4 -193.6
C16 145.0 277.8 -153.7
H17 -127.4 309.2 48.1
H18 -167.0 76.2 -25.1
H19 40.5 -86.5 -292.1
H20 -105.6 -98.8 -196.6
H21 171.6 -146.0 -88.6
H22 179.0 -64.5 130.1
H23 81.8 -40.7 350.7
H24 -148.6 -124.1 401.0
H25 -278.3 -233.0 215.4
H26 -180.2 -252.9 -8.8
H27 197.0 100.0 -257.9
H28 235.2 334.9 -182.7

Displacements:
F1 -2.0 0.2 1.1
C2 0.7 2.1 -1.6
C3 -2.2 -0.9 0.8
C4 0.8 1.0 -0.3
C5 2.5 0.8 -1.7
C6 0.6 -3.3 0.4
C7 2.8 -3.5 0.1
Cl8 2.2 1.1 1.0
C9 1.0 -1.2 -1.5
C10 -1.2 0.3 2.2
C11 0.0 -0.4 4.4
C12 1.4 -5.0 0.9
C13 4.5 -0.5 -0.9
C14 0.6 -0.8 2.3
C15 3.0 0.8 -1.5
C16 0.3 1.9 -2.8
H17 1.9 -3.3 2.8
H18 -3.8 -1.0 2.8
H19 1.3 0.6 -1.6
H20 3.3 -0.4 -0.5
H21 -1.0 -2.5 0.9
H22 -1.3 0.0 2.5
H23 0.0 -0.7 -1.9
H24 -1.2 -1.6 3.9
H25 -2.2 -1.7 -0.3
H26 -3.6 4.3 -0.4
H27 1.2 1.4 1.5
H28 5.5 1.4 1.5

Forces:
F1 0.360 0.625 0.016
C2 -1.875 -1.993 0.428
C3 3.398 1.076 -1.819
C4 -1.754 -2.164 0.275
C5 -0.739 -0.781 0.540
C6 2.909 2.137 -0.641
C7 -2.410 1.133 -0.137
Cl8 -0.021 -1.349 -0.409
C9 0.001 0.374 2.577
C10 -0.168 -0.538 -0.799
C11 -1.053 -1.681 -3.701
C12 0.144 1.732 3.401
C13 -5.312 -1.730 2.515
C14 1.148 -0.256 -4.401
C15 -2.285 0.331 1.350
C16 1.072 1.133 0.454
H17 -0.979 0.659 0.826
H18 2.215 1.041 -1.042
H19 -0.323 -0.287 0.755
H20 -1.748 -0.521 0.054
H21 1.963 0.515 0.049
H22 0.139 0.143 0.001
H23 1.235 1.173 2.222
H24 0.611 -0.574 -1.881
H25 2.744 0.986 -0.496
H26 0.564 0.167 0.867
H27 1.399 -0.776 -1.202
H28 -1.235 -0.573 0.198

Work:
F1 0
C2 3
C3 5
C4 2
C5 2
C6 3
C7 5
Cl8 1
C9 2
C10 1
C11 8
C12 3
C13 13
C14 5
C15 4
C16 -1
H17 1
H18 6
H19 1
H20 3
H21 2
H22 0
H23 3
H24 4
H25 4
H26 1
H27 1
H28 4

Sum of the work: 83 zJ. Energy above the relaxed shape: 83 zJ

NCCCc1ccc([N+](=O)[O-])cc1

Positions:
N1 -188.3 178.1 -182.1
C2 -208.7 133.0 -43.5
C3 -109.2 205.4 53.5
C4 34.2 178.6 12.2
C5 77.5 42.9 22.2
C6 80.2 -45.7 -92.3
C7 99.5 -171.6 -88.0
C8 133.9 -229.5 29.9
N9 164.3 -368.5 37.4
O10 186.8 -428.2 153.6
O11 168.1 -440.4 -68.6
C12 135.8 -157.1 155.8
C13 100.1 -18.5 143.6
H14 -214.3 275.2 -189.3
H15 -252.6 122.9 -237.0
H16 -193.0 31.8 -36.8
H17 -308.7 147.6 1.0
H18 -128.2 314.1 50.3
H19 -127.7 171.9 150.9
H20 108.3 239.4 84.4
H21 49.2 220.1 -82.9
H22 44.8 3.7 -189.8
H23 100.8 -237.1 -178.7
H24 154.9 -202.4 240.6
H25 100.7 36.9 234.2

Displacements:
N1 1.2 -1.4 -3.7
C2 0.7 -1.9 -3.1
C3 3.0 0.1 0.4
C4 -0.9 -4.3 -4.7
C5 4.4 5.2 0.1
C6 5.1 -6.0 1.7
C7 -5.7 3.6 1.2
C8 0.6 2.9 -4.0
N9 -0.3 7.0 -2.9
O10 -0.2 -4.2 3.4
O11 2.0 -2.4 -3.8
C12 3.2 1.7 4.4
C13 -2.2 5.0 -0.6
H14 1.1 -1.7 -2.1
H15 -2.6 -5.2 3.8
H16 -1.9 4.5 0.6
H17 2.5 -3.6 4.7
H18 4.4 1.4 -1.7
H19 2.8 1.1 -4.1
H20 10.7 0.2 -2.2
H21 -4.3 -1.5 0.2
H22 -6.7 -3.3 -1.2
H23 -6.4 -0.8 -0.7
H24 -0.6 4.8 -4.4
H25 -1.1 1.3 -0.7

Forces:
N1 -0.445 -1.083 1.240
C2 0.185 4.771 1.861
C3 -0.903 0.313 -3.411
C4 2.618 5.107 4.414
C5 0.086 -6.085 -1.656
C6 -4.003 13.235 -2.455
C7 2.249 -9.696 -3.232
C8 0.738 0.241 7.258
N9 1.587 -8.566 1.452
O10 -1.270 4.379 -5.414
O11 -0.358 3.802 3.415
C12 -2.797 4.407 -11.470
C13 1.758 -3.101 0.978
H14 -0.268 0.170 -0.256
H15 0.001 0.459 -0.717
H16 0.983 -3.965 -0.174
H17 0.053 0.398 -0.858
H18 0.097 -0.626 0.020
H19 -0.419 -0.780 2.406
H20 -2.654 -1.506 -2.237
H21 0.453 0.562 -2.313
H22 1.287 -1.232 2.290
H23 -0.297 1.198 1.489
H24 1.566 -3.362 6.431
H25 -0.244 0.961 0.937

Work:
N1 2
C2 7
C3 2
C4 23
C5 16
C6 52
C7 26
C8 14
N9 32
O10 18
O11 11
C12 26
C13 10
H14 0
H15 3
H16 10
H17 3
H18 0
H19 6
H20 12
H21 2
H22 4
H23 0
H24 23
H25 0

Sum of the work: 300 zJ. Energy above the relaxed shape: 300 zJ